Conformers (computed, gas phase, atoms numbered as in the SMILES, hydrogens last, ±0.1 kcal/mol)

OC[C@H](O)[C@H](O)c1ccccc1

conformer	shape	relative energy (kcal/mol)
1	H13-O1-C2-C3 59°; O1-C2-C3-O4 47°; C2-C3-O4-H17 -20°; C2-C3-C5-O6 62°; C3-C5-O6-H19 64°; hydrogen bond O1-H···O6 2.12 Å; hydrogen bond O4-H···O1 2.13 Å	0.00
2	H13-O1-C2-C3 168°; O1-C2-C3-O4 -53°; C2-C3-O4-H17 41°; C2-C3-C5-O6 65°; C3-C5-O6-H19 46°; hydrogen bond O4-H···O1 2.13 Å; hydrogen bond O6-H···O4 2.18 Å	0.25
3	H13-O1-C2-C3 76°; O1-C2-C3-O4 42°; C2-C3-O4-H17 -32°; C2-C3-C5-O6 174°; C3-C5-O6-H19 -36°; hydrogen bond O4-H···O1 2.10 Å; hydrogen bond O6-H···O4 2.11 Å	0.57
4	H13-O1-C2-C3 -54°; O1-C2-C3-O4 57°; C2-C3-O4-H17 -174°; C2-C3-C5-O6 -68°; C3-C5-O6-H19 176°	1.01
5	H13-O1-C2-C3 -177°; O1-C2-C3-O4 70°; C2-C3-O4-H17 -86°; C2-C3-C5-O6 72°; C3-C5-O6-H19 -53°; hydrogen bond O4-H···O6 2.22 Å; hydrogen bond O6-H···O1 1.92 Å	1.10

OC[C@H](O)[C@@H](O)c1ccccc1

conformer	shape	relative energy (kcal/mol)
1	H13-O1-C2-C3 48°; O1-C2-C3-O4 -56°; C2-C3-O4-H17 -174°; C2-C3-C5-O6 176°; C3-C5-O6-H19 -178°; hydrogen bond O1-H···O4 2.23 Å	0.00
2	H13-O1-C2-C3 -166°; O1-C2-C3-O4 58°; C2-C3-O4-H17 -43°; C2-C3-C5-O6 175°; C3-C5-O6-H19 -41°; hydrogen bond O4-H···O1 2.21 Å; hydrogen bond O6-H···O4 2.15 Å	0.24
3	H13-O1-C2-C3 77°; O1-C2-C3-O4 40°; C2-C3-O4-H17 -28°; C2-C3-C5-O6 -68°; C3-C5-O6-H19 -176°; hydrogen bond O4-H···O1 2.07 Å	0.79
4	H13-O1-C2-C3 53°; O1-C2-C3-O4 -61°; C2-C3-O4-H17 168°; C2-C3-C5-O6 63°; C3-C5-O6-H19 37°; hydrogen bond O6-H···O4 2.22 Å	1.03
5	H13-O1-C2-C3 -171°; O1-C2-C3-O4 72°; C2-C3-O4-H17 -90°; C2-C3-C5-O6 77°; C3-C5-O6-H19 -59°; hydrogen bond O4-H···O6 2.15 Å; hydrogen bond O6-H···O1 1.94 Å	1.57

C(/C=C/[C@H]1CO1)=N/Oc1ccccc1

conformer	shape	relative energy (kcal/mol)
1	N7-C1-C2-C3 179°; C2-C3-C4-C5 150°; C1-N7-O8-C9 -178°; N7-O8-C9-C10 -174°	0.00
2	N7-C1-C2-C3 -179°; C2-C3-C4-C5 -66°; C1-N7-O8-C9 180°; N7-O8-C9-C10 177°	0.52

C(=C/[C@H]1CO1)/C=N/Oc1ccccc1

conformer	shape	relative energy (kcal/mol)
1	C1-C2-C3-C4 148°; C2-C1-C6-N7 -180°; C6-N7-O8-C9 177°; N7-O8-C9-C10 -6°	0.00
2	C1-C2-C3-C4 -77°; C2-C1-C6-N7 179°; C6-N7-O8-C9 177°; N7-O8-C9-C10 176°	0.47
3	C1-C2-C3-C4 137°; C2-C1-C6-N7 -23°; C6-N7-O8-C9 179°; N7-O8-C9-C10 -1°	1.42

C(=C/[C@H]1CO1)/C=N\Oc1ccccc1

conformer	shape	relative energy (kcal/mol)
1	C1-C2-C3-C4 149°; C2-C1-C6-N7 -174°; C6-N7-O8-C9 -177°; N7-O8-C9-C10 11°	0.00
2	C1-C2-C3-C4 147°; C2-C1-C6-N7 -180°; C6-N7-O8-C9 178°; N7-O8-C9-C10 172°	0.00
3	C1-C2-C3-C4 -80°; C2-C1-C6-N7 179°; C6-N7-O8-C9 178°; N7-O8-C9-C10 -3°	0.58